**Conformers of CP(C)c1cc(CO)n[nH]1 (computed, gas phase, atoms numbered as in the SMILES, hydrogens last, machine-learned potential, ±0.4 kJ/mol)**

conformer	shape	energy above the lowest (kJ/mol)
1	C1-P2-C4-C5 51°; C5-C6-C7-O8 -172°; C6-C7-O8-H20 -11°; hydrogen bond O8-H···N9 2.08 Å	0.00
2	C1-P2-C4-C5 56°; C5-C6-C7-O8 -162°; C6-C7-O8-H20 -21°; hydrogen bond O8-H···N9 2.13 Å	0.21
3	C1-P2-C4-C5 129°; C5-C6-C7-O8 -180°; C6-C7-O8-H20 -1°; hydrogen bond O8-H···N9 2.07 Å	4.42
4	C1-P2-C4-C5 54°; C5-C6-C7-O8 -17°; C6-C7-O8-H20 176°	6.04
5	C1-P2-C4-C5 50°; C5-C6-C7-O8 -1°; C6-C7-O8-H20 179°	6.19